## Computed deprotonation enthalpies (isolated molecules, 298.15 K, machine-learned potential, ±1.9 kJ/mol)

### CCCC(=O)CN(C)C

| ion formed | atom | deprotonation enthalpy (kJ/mol) |
| --- | --- | --- |
| CCCC(=O)[CH-]N(C)C | C | 1521.4 |
| CC[CH-]C(=O)CN(C)C | C | 1521.5 |

### COCCC(=O)CO

| ion formed | atom | deprotonation enthalpy (kJ/mol) |
| --- | --- | --- |
| COC[CH-]C(=O)CO | C | 1471.0 |
| COCCC(=O)[CH-]O | C | 1502.9 |
| COCCC(=O)C[O-] | O | 1538.5 |

### C#CCCC(O)=CC

| ion formed | atom | deprotonation enthalpy (kJ/mol) |
| --- | --- | --- |
| C#CCCC([O-])=CC | O | 1471.8 |
| [C-]#CCCC(O)=CC | C | 1534.8 |

### CCC(N)CC

| ion formed | atom | deprotonation enthalpy (kJ/mol) |
| --- | --- | --- |
| CCC([NH-])CC | N | 1643.2 |

### CC(=O)NCCBr

| ion formed | atom | deprotonation enthalpy (kJ/mol) |
| --- | --- | --- |
| CC(=O)[N-]CCBr | N | 1473.8 |
| [CH2-]C(=O)NCCBr | C | 1555.7 |

### CS(=O)(=O)N1CCCO1

| ion formed | atom | deprotonation enthalpy (kJ/mol) |
| --- | --- | --- |
| [CH2-]S(=O)(=O)N1CCCO1 | C | 1516.9 |

### C=Cc1ccoc1NN

| ion formed | atom | deprotonation enthalpy (kJ/mol) |
| --- | --- | --- |
| C=Cc1ccoc1[N-]N | N | 1477.7 |
| C=Cc1ccoc1N[NH-] | N | 1570.6 |